Conformers, computed (gas phase, atoms numbered as in the SMILES, hydrogens last, ±0.4 kJ/mol):

O=C[C@@H]1CC[C@H]2CCNCC[C@H]2C1:

conformer  shape                                                                       energy above the lowest (kJ/mol)
1          O1-C2-C3-C4 4°                                                              0.00
2          O1-C2-C3-C4 126°                                                            0.45
3          O1-C2-C3-C4 1°; C2 on C3 equatorial; C7 on C6 equatorial; C11 on C12 axial  1.02
4          O1-C2-C3-C4 126°                                                            2.49
5          O1-C2-C3-C4 -112°                                                           6.77

CCc1nc(CO)ns1:

conformer  shape                                                                                energy above the lowest (kJ/mol)
1          C1-C2-C3-N4 64°; N4-C5-C6-O7 178°; C5-C6-O7-H17 4°; hydrogen bond O7-H···N8 2.10 Å   0.00
2          C1-C2-C3-N4 58°; N4-C5-C6-O7 36°; C5-C6-O7-H17 -39°; hydrogen bond O7-H···N4 2.27 Å  2.35
3          C1-C2-C3-N4 71°; N4-C5-C6-O7 -68°; C5-C6-O7-H17 169°                                 15.18
4          C1-C2-C3-N4 65°; N4-C5-C6-O7 72°; C5-C6-O7-H17 -173°                                 15.36